# Molecules in contact, calculated (gas phase, best geometry found, against the relaxed molecules far apart, ±0.4 kJ/mol)

| pair | binding energy (kJ/mol) |
| --- | --- |
| N/C=C/C[SiH3] with c1ccoc1 | 16 |